# Reaction thermochemistry (calculated, isolated molecules, 298.15 K, ±4 kJ/mol)

| reaction | type | reaction enthalpy (kJ/mol) | Gibbs energy of reaction (kJ/mol) | log10 K |
| --- | --- | --- | --- | --- |
| Cc1cccc(C(=O)c2ccccc2)c1 + chlorine, ClCl -> Cc1cccc(C(=O)c2ccc(Cl)cc2)c1 + hydrogen chloride, Cl | chlorination of the aromatic ring | -123 | -120 | 21.1 |
| Cc1cccc(C(=O)c2ccccc2)c1 + methylamine, CN -> CN=C(c1ccccc1)c1cccc(C)c1 + water, O | imine formation with methylamine | -4 | 0 | -0.0 |
| Cc1cccc(C(=O)c2ccccc2)c1 + methanol, CO -> COC(O)(c1ccccc1)c1cccc(C)c1 | addition of methanol to the carbonyl group | -26 | 29 | -5.0 |
| Cc1cccc(C(=O)c2ccccc2)c1 + water, O -> Cc1cccc(C(O)(O)c2ccccc2)c1 | hydration of the carbonyl group | -8 | 41 | -7.2 |
| Cc1cccc(C(=O)c2ccccc2)c1 + chlorine, ClCl -> O=C(c1ccccc1)c1cccc(CCl)c1 + hydrogen chloride, Cl | chlorination of a saturated carbon | -114 | -109 | 19.1 |
| Cc1cccc(C(=O)c2ccccc2)c1 + chlorine, ClCl -> Cc1cc(C(=O)c2ccccc2)ccc1Cl + hydrogen chloride, Cl | chlorination of the aromatic ring | -126 | -121 | 21.3 |
| Cc1cccc(C(=O)c2ccccc2)c1 + methane, C -> Cc1cccc(C)c1 + benzaldehyde, O=Cc1ccccc1 | exchange of groups with methane | 33 | 19 | -3.4 |
| Cc1cccc(C(=O)c2ccccc2)c1 + hydrogen, [H][H] -> Cc1cccc(C(O)c2ccccc2)c1 | hydrogenation of the C=O bond | -48 | -12 | 2.2 |